Computed bond dissociation enthalpy by substituent (gas phase, 298.15 K, from a machine-learned potential, ±2 kJ/mol)

substituent: molecule | product | bond dissociation enthalpy (kJ/mol)
- nitro: O=[N+]([O-])CNc1cccc(F)c1 | O=[N+]([O-])[CH]Nc1cccc(F)c1 + [H] | 349
- chloro: Fc1cccc(NCCl)c1 | Fc1cccc(N[CH]Cl)c1 + [H] | 398
- bromo: Fc1cccc(NCBr)c1 | Fc1cccc(N[CH]Br)c1 + [H] | 402
- methyl: CCNc1cccc(F)c1 | C[CH]Nc1cccc(F)c1 + [H] | 381
- hydroxy: OCNc1cccc(F)c1 | O[CH]Nc1cccc(F)c1 + [H] | 394
- formyl: O=CCNc1cccc(F)c1 | O=C[CH]Nc1cccc(F)c1 + [H] | 313
- ethynyl: C#CCNc1cccc(F)c1 | C#C[CH]Nc1cccc(F)c1 + [H] | 336
- acetamido: CC(=O)NCNc1cccc(F)c1 | CC(=O)N[CH]Nc1cccc(F)c1 + [H] | 393
- ethyl: CCCNc1cccc(F)c1 | CC[CH]Nc1cccc(F)c1 + [H] | 381
- fluoro: FCNc1cccc(F)c1 | F[CH]Nc1cccc(F)c1 + [H] | 414
- dimethylamino: CN(C)CNc1cccc(F)c1 | CN(C)[CH]Nc1cccc(F)c1 + [H] | 378
- tert-butyl: CC(C)(C)CNc1cccc(F)c1 | CC(C)(C)[CH]Nc1cccc(F)c1 + [H] | 382

- trimethylsilyl: C[Si](C)(C)CC(=S)OCB(O)O | C[Si](C)(C)CC(=S)O[CH]B(O)O + [H] | 384
- dimethylphosphino: CP(C)CC(=S)OCB(O)O | CP(C)CC(=S)O[CH]B(O)O + [H] | 384
- bromo: OB(O)COC(=S)CBr | OB(O)[CH]OC(=S)CBr + [H] | 390
- H: CC(=S)OCB(O)O | CC(=S)O[CH]B(O)O + [H] | 385
- cyanomethyl: N#CCCC(=S)OCB(O)O | N#CCCC(=S)O[CH]B(O)O + [H] | 389
- 2-hydroxyethyl: OCCCC(=S)OCB(O)O | OCCCC(=S)O[CH]B(O)O + [H] | 386
- carboxy: O=C(O)CC(=S)OCB(O)O | O=C(O)CC(=S)O[CH]B(O)O + [H] | 404

- H: CC=C=CC(=O)OC | [CH2]C=C=CC(=O)OC + [H] | 374
- silyl: COC(=O)C=C=CC[SiH3] | COC(=O)C=C=C[CH][SiH3] + [H] | 365
- methylsulfinyl: COC(=O)C=C=CCS(C)=O | COC(=O)C=C=C[CH]S(C)=O + [H] | 371
- mercapto: COC(=O)C=C=CCS | COC(=O)C=C=C[CH]S + [H] | 355
- hydroxy: COC(=O)C=C=CCO | COC(=O)C=C=C[CH]O + [H] | 336
- methoxymethyl: COCCC=C=CC(=O)OC | COC[CH]C=C=CC(=O)OC + [H] | 371
- cyanomethyl: COC(=O)C=C=CCCC#N | COC(=O)C=C=C[CH]CC#N + [H] | 370